Tautomers (calculated, gas phase, 298.15 K, ±0.02 eV)

tautomer A,tautomer B,ΔH (A to B) (eV),ΔG (A to B) (eV)
NC(=O)C1CCCC(O)O1,NC(O)=C1CCCC(O)O1,1.124,1.123
NC(=O)C1CCCC(O)O1,N=C(O)C1CCCC(O)O1,0.533,0.549